Computed geometry (gas phase, Å, at the energy minimum)

38
C16H18N2O2
H -0.8462 -2.9662 0.0414
H 2.4470 -1.5428 5.7359
H -0.1788 2.1974 -4.1399
H 2.3844 1.3564 -1.3541
C -0.3166 -0.7379 -1.1114
C 1.9362 -0.7425 5.2026
H 0.8083 -3.5878 -0.1569
C -0.7925 1.2765 -2.2745
O 1.2921 0.1952 -2.6819
H 2.6759 -2.5568 1.1904
H -3.8817 2.3083 -2.1769
C -2.0311 1.2975 -1.6204
C 0.0588 -1.2402 3.5860
C -2.1225 2.9124 -3.3602
H 2.6620 0.0512 5.0331
C 0.1001 0.2619 -2.0205
C 2.4311 0.3818 -1.8432
H -3.2654 0.2613 -0.1923
H -2.5758 2.3620 -4.1853
C 0.5746 -2.2028 1.4577
C 1.4183 -1.2507 3.8911
H 2.4968 -0.4034 -1.0926
N -1.4723 -0.7208 -0.4816
C -2.3262 0.2925 -0.7299
C -0.3686 -1.7169 2.3544
C -2.8197 2.5094 -2.0468
H -2.2105 3.9746 -3.5778
C 0.2103 -2.7156 0.0962
H 1.1319 -0.3599 5.8268
H 3.2973 0.3431 -2.4959
C -0.6607 2.4537 -3.1992
H -0.0554 3.2296 -2.7229
H -1.4139 -1.7021 2.0794
O 0.5422 -1.7664 -0.9277
H -0.6506 -0.8560 4.3055
C 1.9091 -2.1796 1.8590
N 2.3360 -1.7187 3.0330
H -2.7235 3.3024 -1.3007

Structure: COc1c(OCc2ccc(C)nc2)ncc2c1CCC2

27
C9H9N3O4S2
O 0.5956 1.5605 1.4958
H 2.8518 -2.3446 1.8099
C 2.1503 -1.7383 1.2566
C 1.8046 -0.4776 1.7287
C -0.7130 1.8278 1.7195
O -0.5692 0.5954 -0.8501
N -2.7911 1.2624 2.2120
C 0.8965 0.2942 1.0239
S -0.0161 -2.0303 -2.1320
S -2.8714 2.9311 2.1131
N -1.5942 0.8328 1.9894
O 0.3163 -1.0928 -3.1520
C 0.0243 1.6623 -1.6073
H 0.5813 2.3274 -0.9476
H 2.2155 -0.0857 2.6475
H 0.6723 1.2490 -2.3770
H -1.9422 -1.0254 -1.7170
C -1.2368 3.0927 1.7418
C 1.5803 -2.2281 0.0879
H -0.8008 2.1986 -2.0641
C 0.3439 -0.1599 -0.1714
C 0.6862 -1.4342 -0.6208
H -1.9667 -2.6570 -1.2820
O 0.3295 -3.4079 -2.2405
H -0.7313 4.0240 1.5608
N -1.6321 -1.9640 -1.9365
H 1.8166 -3.2120 -0.2887

Structure: COc1c(Oc2csnn2)cccc1S(N)(=O)=O

34
C7H16BN3O5SSi
H 1.0631 4.3824 0.3319
H -1.6210 0.9947 3.2826
O -1.0634 -3.5485 0.8278
H -1.3202 -0.7266 2.9391
H 1.0613 2.9579 1.3784
N 1.3793 -3.5328 0.7282
H -0.4292 -4.7384 -0.5731
N 0.2527 -1.3914 -1.1271
H -2.0188 2.7680 0.9609
C 0.0448 -1.2956 0.2327
N -0.0459 0.7571 -0.5656
O 0.3978 -5.0649 -0.9492
C -1.8927 3.0050 -0.0949
H -0.7397 2.4285 -3.1058
O 2.7413 -4.8401 -0.7055
O 0.2241 -2.3293 2.5593
Si -0.1988 2.5343 -0.6863
H -2.3805 0.2303 1.8628
O -0.3557 0.6756 1.7409
H 2.7452 -5.5086 -1.3918
C -0.1444 0.0177 0.5915
C 0.0190 2.9135 -2.4910
H -2.6659 2.4837 -0.6600
H -0.0728 3.9900 -2.6442
S 0.0560 -2.7364 1.2026
B 1.4693 -4.5017 -0.3548
H -2.0512 4.0774 -0.2196
C 0.2017 -0.1611 -1.5585
H 0.3429 0.1354 -2.5835
H 1.0022 2.6135 -2.8541
C -1.4981 0.2505 2.5024
H 2.2330 -3.1543 1.1096
H 2.1254 3.0204 -0.0303
C 1.1391 3.2940 0.3451

Structure: COc1c(S(=O)(=O)NB(O)O)ncn1[Si](C)(C)C